## Computed conformers (gas phase, atoms numbered as in the SMILES, hydrogens last, machine-learned potential, ±0.004 eV)

### C=CO[C@@H](/C=C/CO)CC(=O)O

| conformer | shape | energy above the lowest (eV) |
| --- | --- | --- |
| 1 | C1-C2-O3-C4 -1°; C2-O3-C4-C5 159°; O3-C4-C5-C6 3°; C5-C6-C7-O8 122°; C6-C7-O8-H21 -55° | 0.000 |
| 2 | C1-C2-O3-C4 -1°; C2-O3-C4-C5 79°; O3-C4-C5-C6 -131°; C5-C6-C7-O8 2°; C6-C7-O8-H21 -176° | 0.017 |
| 3 | C1-C2-O3-C4 -169°; C2-O3-C4-C5 80°; O3-C4-C5-C6 5°; C5-C6-C7-O8 -1°; C6-C7-O8-H21 178° | 0.018 |
| 4 | C1-C2-O3-C4 -9°; C2-O3-C4-C5 82°; O3-C4-C5-C6 6°; C5-C6-C7-O8 123°; C6-C7-O8-H21 170° | 0.047 |
| 5 | C1-C2-O3-C4 -1°; C2-O3-C4-C5 159°; O3-C4-C5-C6 4°; C5-C6-C7-O8 -122°; C6-C7-O8-H21 -169° | 0.049 |

### C=C/C=C(/SC)C(=O)P(C)C

| conformer | shape | energy above the lowest (eV) |
| --- | --- | --- |
| 1 | C1-C2-C3-C4 178°; C3-C4-S5-C6 -131°; C3-C4-C7-O8 48°; C4-C7-P9-C10 55° | 0.000 |
| 2 | C1-C2-C3-C4 178°; C3-C4-S5-C6 -129°; C3-C4-C7-O8 109°; C4-C7-P9-C10 -39° | 0.088 |
| 3 | C1-C2-C3-C4 179°; C3-C4-S5-C6 7°; C3-C4-C7-O8 137°; C4-C7-P9-C10 -45° | 0.099 |

### C=C/C=C(\SC)C(=O)P(C)C

| conformer | shape | energy above the lowest (eV) |
| --- | --- | --- |
| 1 | C1-C2-C3-C4 177°; C3-C4-S5-C6 123°; C3-C4-C7-O8 -32°; C4-C7-P9-C10 -164° | 0.000 |
| 2 | C1-C2-C3-C4 -178°; C3-C4-S5-C6 -118°; C3-C4-C7-O8 166°; C4-C7-P9-C10 -172° | 0.043 |

### FC(F)(F)O[C@@H]1OCN[C@@]2(Cl)CCCCC[C@@H]12

| conformer | shape | energy above the lowest (eV) |
| --- | --- | --- |
| 1 | F1-C2-O5-C6 78°; C2-O5-C6-O7 -63°; O5 on C6 axial; Cl11 on C10 axial; C12 on C10 equatorial; C16 on C17 axial | 0.000 |
| 2 | F1-C2-O5-C6 56°; C2-O5-C6-O7 -86° | 0.051 |
| 3 | F1-C2-O5-C6 55°; C2-O5-C6-O7 -92° | 0.090 |
| 4 | F1-C2-O5-C6 54°; C2-O5-C6-O7 -90° | 0.118 |

### CN(C)[C@@]12CNCC[C@@H]1CCC[C@@H]2NN

| conformer | shape | energy above the lowest (eV) |
| --- | --- | --- |
| 1 | C1-N2-C4-C5 -24°; C12-C13-N14-N15 71°; C13-N14-N15-H38 88°; N2 on C4 axial; C13 on C4 equatorial; C10 on C9 axial; N2 on C4 equatorial; C5 on C4 axial; C8 on C9 equatorial; N14 on C13 equatorial; hydrogen bond N14-H···N2 2.28 Å | 0.000 |
| 2 | C1-N2-C4-C5 46°; C12-C13-N14-N15 146°; C13-N14-N15-H38 172°; N2 on C4 equatorial; C13 on C4 axial; C10 on C9 equatorial; N2 on C4 axial; C5 on C4 equatorial; C8 on C9 axial; N14 on C13 axial | 0.083 |
| 3 | C1-N2-C4-C5 -160°; C12-C13-N14-N15 -50°; C13-N14-N15-H38 -97°; N2 on C4 axial; C13 on C4 equatorial; C10 on C9 axial; N2 on C4 equatorial; C5 on C4 axial; C8 on C9 equatorial; N14 on C13 equatorial | 0.108 |
| 4 | C1-N2-C4-C5 48°; C12-C13-N14-N15 152°; C13-N14-N15-H38 -148°; N2 on C4 equatorial; C13 on C4 axial; C10 on C9 equatorial; N2 on C4 axial; C5 on C4 equatorial; C8 on C9 axial; N14 on C13 axial; hydrogen bond N15-H···N6 2.10 Å | 0.109 |
| 5 | C1-N2-C4-C5 -171°; C12-C13-N14-N15 71°; C13-N14-N15-H38 -154°; hydrogen bond N14-H···N2 2.27 Å | 0.251 |

### CN(C)[C@@]12CNCC[C@@H]1CCC[C@H]2NN

| conformer | shape | energy above the lowest (eV) |
| --- | --- | --- |
| 1 | C1-N2-C4-C5 57°; C12-C13-N14-N15 -74°; C13-N14-N15-H38 85°; N2 on C4 equatorial; C13 on C4 axial; C10 on C9 equatorial; N2 on C4 axial; C5 on C4 equatorial; C8 on C9 axial; N14 on C13 equatorial | 0.000 |
| 2 | C1-N2-C4-C5 -81°; C12-C13-N14-N15 -80°; C13-N14-N15-H38 32°; N2 on C4 equatorial; C13 on C4 axial; C10 on C9 equatorial; N2 on C4 axial; C5 on C4 equatorial; C8 on C9 axial; N14 on C13 equatorial | 0.010 |
| 3 | C1-N2-C4-C5 59°; C12-C13-N14-N15 -74°; C13-N14-N15-H38 -82°; N2 on C4 equatorial; C13 on C4 axial; C10 on C9 equatorial; N2 on C4 axial; C5 on C4 equatorial; C8 on C9 axial; N14 on C13 equatorial | 0.041 |
| 4 | C1-N2-C4-C5 40°; C12-C13-N14-N15 -73°; C13-N14-N15-H38 -88°; N2 on C4 axial; C13 on C4 equatorial; C10 on C9 axial; N2 on C4 equatorial; C5 on C4 axial; C8 on C9 equatorial; N14 on C13 axial; hydrogen bond N14-H···N2 2.09 Å | 0.062 |
| 5 | C1-N2-C4-C5 40°; C12-C13-N14-N15 -73°; C13-N14-N15-H38 -88°; N2 on C4 axial; C13 on C4 equatorial; C10 on C9 axial; N2 on C4 equatorial; C5 on C4 axial; C8 on C9 equatorial; N14 on C13 axial; hydrogen bond N14-H···N2 2.11 Å | 0.103 |